Computed geometry and vibrations (gas phase, Å, at the energy minimum)

COc1ccc(/C=C/C=C/C(F)(F)F)cc1, C12H11F3O:

Frequencies (harmonic, cm-1): 20, 35, 49, 56, 94, 141, 144, 188, 196, 234, 274, 278, 323, 388, 416, 419, 439, 468, 489, 529, 562, 582, 601, 648, 696, 729, 778, 812, 826, 846, 859, 888, 888, 948, 965, 977, 1020, 1028, 1081, 1130, 1133, 1168, 1183, 1194, 1197, 1214, 1246, 1259, 1293, 1307, 1324, 1332, 1344, 1345, 1386, 1456, 1480, 1507, 1517, 1554, 1621, 1657, 1673, 1708, 3025, 3094, 3140, 3162, 3165, 3175, 3177, 3190, 3195, 3208, 3222
Zero-point energy: 128.5 kcal/mol
Entropy at 298.15 K (vibrations below 60 cm^-1 counted as 60): 517.6 J/(mol K)
Rotational constants (GHz): 2.495, 0.127, 0.123

27
COc1ccc(/C=C/C=C/C(F)(F)F)cc1
H -2.76 -1.07 2.59
H -4.01 -2.98 2.47
H 0.76 -1.58 -0.85
F 3.11 4.02 -4.21
H -3.43 -4.55 3.07
F 2.66 4.88 -2.28
C 2.72 2.53 -2.45
H 1.31 3.30 -1.11
O -2.14 -3.62 1.86
H 1.65 0.24 -1.54
C 3.26 3.84 -2.89
C 0.23 1.05 -0.20
C 1.21 1.13 -1.11
H 3.19 1.67 -2.92
H -0.17 1.97 0.21
C 1.74 2.40 -1.55
C -0.38 -0.17 0.33
H -2.77 -3.04 3.75
C -1.99 -1.19 1.84
H -1.68 0.91 1.64
F 4.57 3.94 -2.64
C -0.61 -2.58 0.43
H -0.33 -3.57 0.11
C -3.15 -3.53 2.84
C -1.61 -2.46 1.41
C -1.38 -0.07 1.30
C -0.01 -1.46 -0.09

COc1ccc(/C=C/C=C\C(F)(F)F)cc1, C12H11F3O:

Frequencies (harmonic, cm-1): 22, 27, 46, 59, 103, 127, 135, 188, 231, 258, 266, 297, 309, 389, 418, 424, 471, 480, 528, 532, 562, 594, 604, 648, 724, 732, 743, 788, 820, 840, 849, 869, 880, 948, 967, 979, 1012, 1028, 1081, 1088, 1132, 1168, 1183, 1193, 1197, 1214, 1236, 1253, 1283, 1288, 1317, 1337, 1350, 1355, 1446, 1463, 1480, 1507, 1517, 1554, 1620, 1653, 1664, 1691, 3024, 3093, 3137, 3162, 3162, 3175, 3188, 3197, 3210, 3222, 3224
Zero-point energy: 128.6 kcal/mol
Entropy at 298.15 K (vibrations below 60 cm^-1 counted as 60): 515.0 J/(mol K)
Rotational constants (GHz): 1.733, 0.162, 0.153

27
COc1ccc(/C=C/C=C\C(F)(F)F)cc1
C -3.56 -0.38 -0.12
O 4.30 0.56 0.25
H 4.73 2.54 0.71
H -1.77 1.11 1.08
C -4.47 -1.14 -0.75
C 2.95 0.57 0.34
H 6.06 1.36 0.82
C 0.91 -0.46 -0.42
C -4.11 -2.22 -1.72
H 4.81 1.40 2.08
H -5.52 -1.02 -0.58
C -2.12 -0.45 -0.26
F -5.21 -2.81 -2.19
H -3.94 0.38 0.56
C -1.31 0.38 0.42
F -3.42 -1.76 -2.77
H 0.26 2.04 1.76
C 0.83 1.36 1.14
H 0.42 -1.21 -1.03
C 5.00 1.53 1.01
C 0.14 0.41 0.37
H 2.70 2.19 1.74
C 2.28 -0.39 -0.44
H -1.71 -1.20 -0.93
H 2.87 -1.06 -1.04
C 2.22 1.45 1.13
F -3.35 -3.18 -1.16

COc1ccc(/C=C\C=C/C(F)(F)F)cc1, C12H11F3O:

Frequencies (harmonic, cm-1): 26, 32, 38, 69, 101, 111, 153, 188, 251, 265, 286, 306, 316, 392, 419, 430, 489, 507, 526, 532, 561, 614, 636, 656, 719, 744, 754, 788, 803, 830, 833, 848, 866, 962, 979, 989, 1016, 1030, 1054, 1081, 1130, 1168, 1172, 1183, 1197, 1213, 1223, 1241, 1274, 1292, 1296, 1337, 1349, 1405, 1443, 1478, 1482, 1507, 1517, 1553, 1616, 1644, 1660, 1693, 3023, 3092, 3154, 3162, 3178, 3179, 3190, 3195, 3208, 3221, 3221
Zero-point energy: 128.8 kcal/mol
Entropy at 298.15 K (vibrations below 60 cm^-1 counted as 60): 511.5 J/(mol K)
Rotational constants (GHz): 1.503, 0.174, 0.163

27
COc1ccc(/C=C\C=C/C(F)(F)F)cc1
H 2.65 1.19 -0.72
H -2.96 1.31 3.61
C -1.62 2.00 1.38
C 1.96 -0.68 -1.31
C -1.28 0.65 1.50
H 0.11 -0.87 0.96
H 2.93 -0.90 -1.75
H -1.86 -0.02 2.12
C 2.39 -3.50 -2.31
F 2.97 -2.92 -3.37
C -0.16 0.16 0.83
C -3.51 1.74 2.77
C 0.28 2.35 -0.05
O -2.68 2.58 1.99
H 0.22 -3.56 -2.13
H -3.95 0.95 2.17
C -0.83 2.85 0.60
H -4.30 2.38 3.16
C 1.81 0.50 -0.69
F 2.26 -4.80 -2.60
C 1.07 -2.91 -1.97
H 0.89 3.01 -0.65
H -1.10 3.89 0.53
H -0.10 -1.34 -1.29
F 3.28 -3.42 -1.30
C 0.62 0.99 0.03
C 0.91 -1.66 -1.51

C#CC(=O)C(=O)O, C4H2O3:

Frequencies (harmonic, cm-1): 80, 130, 222, 296, 435, 473, 527, 650, 665, 694, 721, 768, 823, 1112, 1246, 1408, 1723, 1852, 2165, 3456, 3678
Zero-point energy: 33.1 kcal/mol
Entropy at 298.15 K (vibrations below 60 cm^-1 counted as 60): 340.0 J/(mol K)
Rotational constants (GHz): 4.943, 2.253, 1.548

9
C#CC(=O)C(=O)O
C -0.95 0.26 -0.82
O -0.49 -0.04 -1.88
H 3.28 -1.21 0.26
C -0.17 0.12 0.50
C 1.17 -0.39 0.41
H -2.27 0.90 0.32
O -0.71 0.44 1.53
O -2.17 0.75 -0.63
C 2.29 -0.83 0.32

O=[N+]([O-])c1ccccc1CCO, C8H9NO3:

Frequencies (harmonic, cm-1): 60, 82, 115, 140, 180, 236, 261, 355, 377, 419, 438, 461, 514, 576, 600, 675, 713, 758, 788, 800, 865, 874, 895, 970, 976, 1008, 1038, 1073, 1106, 1122, 1165, 1179, 1189, 1226, 1274, 1316, 1335, 1371, 1386, 1394, 1451, 1483, 1495, 1521, 1527, 1580, 1627, 1662, 3014, 3056, 3076, 3125, 3180, 3199, 3212, 3226, 3796
Zero-point energy: 103.7 kcal/mol
Entropy at 298.15 K (vibrations below 60 cm^-1 counted as 60): 422.1 J/(mol K)
Rotational constants (GHz): 1.147, 0.982, 0.604

21
O=[N+]([O-])c1ccccc1CCO
N 1.91 0.46 1.10
O 1.51 -0.07 2.13
C -0.22 0.03 -2.50
C -0.28 0.36 -0.09
H -2.01 0.27 -1.35
C -0.93 0.22 -1.32
H -0.76 -0.09 -3.43
O -0.82 -1.78 1.81
C -1.12 0.56 1.14
C 1.17 -0.01 -2.49
H -0.01 -1.40 2.16
H -2.30 -0.54 2.55
H 2.92 0.15 -1.25
H -0.54 1.01 1.94
C -1.75 -0.74 1.63
H -2.46 -1.10 0.88
C 1.11 0.32 -0.12
C 1.84 0.15 -1.30
H -1.93 1.26 0.90
O 2.94 1.10 1.02
H 1.72 -0.15 -3.41

C#CCc1ccnc(C(=O)O)n1, C8H6N2O2:

Frequencies (harmonic, cm-1): 30, 69, 111, 148, 186, 191, 312, 320, 372, 418, 439, 525, 552, 631, 652, 673, 685, 712, 727, 768, 837, 859, 889, 957, 997, 1014, 1015, 1128, 1178, 1222, 1236, 1274, 1307, 1330, 1383, 1455, 1461, 1481, 1602, 1634, 1856, 2184, 3057, 3095, 3192, 3227, 3460, 3645
Zero-point energy: 80.8 kcal/mol
Entropy at 298.15 K (vibrations below 60 cm^-1 counted as 60): 422.6 J/(mol K)
Rotational constants (GHz): 2.608, 0.509, 0.427

18
C#CCc1ccnc(C(=O)O)n1
O 2.98 0.38 2.39
O 1.63 1.92 3.27
H 1.26 -1.21 -1.97
N 1.05 -0.22 0.45
H -1.91 0.16 -1.10
C 0.84 0.72 1.37
C -1.12 0.32 -0.38
C -0.74 -1.69 -2.42
N -0.25 1.48 1.51
C 0.06 -0.41 -0.43
H 0.56 -2.41 -0.92
H -2.40 -2.03 -3.92
C -1.23 1.27 0.63
H 0.74 2.23 3.05
C 0.34 -1.48 -1.45
C 1.94 0.97 2.39
H -2.11 1.88 0.73
C -1.62 -1.87 -3.21